**Isomers, calculated (gas phase, 298.15 K)**

C4H4FN3 (±0.4 kcal/mol):

| isomer | ΔH relative to the lowest isomer listed (kcal/mol) |
| --- | --- |
| N#CC[C@@](N)(F)C#N | 25.7 |
| Nc1cnc(F)cn1 | 13.5 |
| Nc1nccc(F)n1 | 0.0 |

C10H9BrO4 (±0.7 kcal/mol):

| isomer | ΔH relative to the lowest isomer listed (kcal/mol) |
| --- | --- |
| CC(=O)Oc1cccc(C(=O)OCBr)c1 | 3.6 |
| CC(=O)OCOC(=O)c1cccc(Br)c1 | 0.0 |
| COC(=O)c1cccc(C(=O)OCBr)c1 | 3.2 |
| COC(=O)COC(=O)c1cccc(Br)c1 | 6.2 |

C5H9NO2 (±0.18 kcal/mol):

| isomer | ΔH relative to the lowest isomer listed (kcal/mol) |
| --- | --- |
| C/N=C(/O)CC(C)=O | 2.0 |
| C/N=C(\O)CC(C)=O | 0.0 |

C6H6F4O (±0.5 kcal/mol):

| isomer | ΔH relative to the lowest isomer listed (kcal/mol) |
| --- | --- |
| O=C(/C=C/C(F)(F)F)CCF | 1.2 |
| FC/C=C/C=C\OC(F)(F)F | 12.3 |
| C=CO[C@@H](F)/C=C/C(F)(F)F | 16.9 |
| O=C(/C=C/CF)CC(F)(F)F | 0.0 |
| O=C[C@@H](/C=C/C(F)F)C(F)F | 12.8 |
| O=C[C@@H](/C=C/CF)C(F)(F)F | 8.0 |

C11H12N2 (±0.2 kcal/mol):

| isomer | ΔH relative to the lowest isomer listed (kcal/mol) |
| --- | --- |
| Cc1ccc(C/N=C/CC#N)cc1 | 0.0 |
| Cc1ccc(C/N=C\CC#N)cc1 | 3.3 |

C9H18O3SSi (±0.2 kcal/mol):

| isomer | ΔH relative to the lowest isomer listed (kcal/mol) |
| --- | --- |
| C=C(CO/C=C/[Si](C)(C)C)S(C)(=O)=O | 0.0 |
| C=C(CO/C=C\[Si](C)(C)C)S(C)(=O)=O | 1.3 |